Tautomeric equilibria (computed, gas phase, 298.15 K, machine-learned potential, ±0.5 kcal/mol)

tautomer A	tautomer B	ΔH (A to B) (kcal/mol)	ΔG (A to B) (kcal/mol)	B at equilibrium (%)
CC(C)(C)C(=O)CCC=O	CC(C)(C)C(=O)CC=CO	6.9	7.6	<1
CC(C)(C)C(=O)CCC=O	CC(C)(C)C(O)=CCC=O	9.9	10.7	<1
CC(C)(C)C(=O)CCC=O	CC(C)(C)C(O)=CC=CO	14.5	15.2	<1
CC(Cl)NC(=O)c1ccccc1	CC(Cl)N=C(O)c1ccccc1	11.1	11.6	<1